# Bonds broken and formed, computed (gas phase, 298.15 K, bond dissociation enthalpies in kJ/mol, ±2 kJ/mol)

COCCSCCCO + C (methane) -> CCSCCOC + CCO (ethanol)
Broken: C-C in COCCSCCCO 353, C-H in C (methane) 438
Formed: C-C in CCSCCOC 343, C-H in CCO (ethanol) 426
ΔH = 791 - 769 = 22 kJ/mol